## Computed electron affinities of radicals (isolated molecules, 298.15 K, ±0.4 kcal/mol)

radical	anion	electron affinity (kcal/mol)
[S]CN=CCBr	[S-]CN=CCBr	56.8
[C]#CCCCCCBr	[C-]#CCCCCCBr	71.6